Computed conformers of CC(=O)N[C@@H]1C[C@@H](F)CC[C@@H]1C(C)C (isolated molecules, atoms numbered as in the SMILES, hydrogens last, ±0.4 kJ/mol)

conformer	shape	energy above the lowest (kJ/mol)
1	C1-C2-N4-C5 180°; C2-N4-C5-C6 -88°; C10-C11-C12-C13 -174°; N4 on C5 axial; F8 on C7 equatorial; C12 on C11 equatorial	0.00
2	C1-C2-N4-C5 179°; C2-N4-C5-C6 -83°; C10-C11-C12-C13 179°; N4 on C5 axial; F8 on C7 equatorial; C12 on C11 equatorial	7.42
3	C1-C2-N4-C5 178°; C2-N4-C5-C6 -130°; C10-C11-C12-C13 84°; N4 on C5 axial; F8 on C7 equatorial; C12 on C11 equatorial	8.16
4	C1-C2-N4-C5 -4°; C2-N4-C5-C6 -88°; C10-C11-C12-C13 61°; N4 on C5 axial; F8 on C7 equatorial; C12 on C11 equatorial	11.31
5	C1-C2-N4-C5 -178°; C2-N4-C5-C6 -76°; C10-C11-C12-C13 -178°	17.79